**Bond dissociation enthalpies of ON=CCNc1cccc(F)c1 (computed, gas phase, 298.15 K, machine-learned potential, ±0.5 kcal/mol)**

bond: radicals formed, bond dissociation enthalpy (kcal/mol)
- C-N: [CH2]C=NO + [NH]c1cccc(F)c1, 59.3
- N-O: hydroxyl radical ([OH]) + [N]=CCNc1cccc(F)c1, 62.6
- C-H: ON=C[CH]Nc1cccc(F)c1 + hydrogen atom ([H]), 75.4
- O-H: [O]N=CCNc1cccc(F)c1 + hydrogen atom ([H]), 84.7
- C-C: [CH]=NO + [CH2]Nc1cccc(F)c1, 87.9
- N-H: ON=CC[N]c1cccc(F)c1 + hydrogen atom ([H]), 89.7
- C-N: [NH]CC=NO + Fc1c[c]ccc1, 101.3
- C-H: ON=[C]CNc1cccc(F)c1 + hydrogen atom ([H]), 105.3
- C-H: ON=CCNc1c[c]cc(F)c1 + hydrogen atom ([H]), 112.7
- C-H: ON=CCNc1[c]ccc(F)c1 + hydrogen atom ([H]), 113.8
- C-H: ON=CCNc1[c]c(F)ccc1 + hydrogen atom ([H]), 115.5
- C-H: ON=CCNc1cc[c]c(F)c1 + hydrogen atom ([H]), 116.3
- C-F: ON=CCNc1c[c]ccc1 + fluorine atom ([F]), 126.8